## Calculated isomers (isolated molecules, 298.15 K, ±0.2 kcal/mol)

### C14H23BrN2O3S

| isomer | ΔH relative to the lowest isomer listed (kcal/mol) |
| --- | --- |
| C#CNS(=O)(=O)[C@@]1(Br)C[C@@H](C)NC[C@@H]1OCC1CCCC1 | 0.0 |
| C#CNS(=O)(=O)[C@@]1(Br)C[C@@H](C)NC[C@H]1OCC1CCCC1 | 0.2 |
| C#CNS(=O)(=O)[C@@]1(Br)C[C@H](C)NC[C@H]1OCC1CCCC1 | 2.0 |

### C8H10O

| isomer | ΔH relative to the lowest isomer listed (kcal/mol) |
| --- | --- |
| C#CC[C@@H]1O[C@H]1CC=C | 0.0 |
| C#CC[C@@H]1O[C@@H]1CC=C | 0.9 |

### C19H35N3O

| isomer | ΔH relative to the lowest isomer listed (kcal/mol) |
| --- | --- |
| C[C@@H]1CCNCCC[C@@H]1C(C)(C)CNC(=O)[C@]12CCC[C@H]1NC2 | 0.0 |
| C[C@@H]1CCNCCC[C@H]1C(C)(C)CNC(=O)[C@@]12CCC[C@@H]1NC2 | 0.6 |
| C[C@@H]1CCNCCC[C@@H]1C(C)(C)CNC(=O)[C@@]12CCC[C@H]1NC2 | 25.6 |

### C9H13F3O3

| isomer | ΔH relative to the lowest isomer listed (kcal/mol) |
| --- | --- |
| CC(C)(C)[C@@H]1C(=O)OC[C@H]1OC(F)(F)F | 0.0 |
| CC(C)(C)[C@@H]1C(=O)OC[C@@H]1OC(F)(F)F | 1.5 |

### C7H12N2O

| isomer | ΔH relative to the lowest isomer listed (kcal/mol) |
| --- | --- |
| NC(=O)[C@@]12CCCC[C@@H]1N2 | 0.0 |
| NC(=O)[C@@]12CCCC[C@H]1N2 | 36.8 |

### C12H17NO

| isomer | ΔH relative to the lowest isomer listed (kcal/mol) |
| --- | --- |
| N[C@@H]1CCC[C@H](Cc2ccccc2)O1 | 0.0 |
| N[C@@H]1CCC[C@@H](Cc2ccccc2)O1 | 2.3 |